## Binding of pairs of molecules (calculated, gas phase, best geometry found, against the relaxed molecules far apart, machine-learned potential, ±0.1 kcal/mol)

pair                           binding energy (kcal/mol)  closest contact
FC1=CCC1 with Clc1ccccc1       3.7                        H···C 2.90 Å
CN1CCCO1 with FC(F)F           4.9                        N···H 2.27 Å
C=C(O)[C@@H]1CO1 with CC(C)=O  7.8                        H···O 1.82 Å

22
FC1=CCC1 and Clc1ccccc1, binding energy 3.7 kcal/mol
F 1.726 -1.117 2.099
C 1.841 -1.021 0.777
C 2.704 -0.390 -0.017
C 1.963 -0.882 -1.252
C 0.973 -1.614 -0.284
H 3.573 0.228 0.136
H 1.487 -0.103 -1.845
H 2.527 -1.550 -1.901
H -0.051 -1.247 -0.313
H 0.987 -2.700 -0.352
Cl -3.742 -0.320 -1.424
C -2.461 0.358 -0.475
C -2.395 0.073 0.882
C -1.358 0.613 1.636
C -0.404 1.428 1.037
C -0.487 1.705 -0.323
C -1.517 1.170 -1.090
H -3.142 -0.563 1.334
H -1.293 0.387 2.690
H 0.405 1.835 1.625
H 0.255 2.334 -0.794
H -1.592 1.375 -2.147

20
CN1CCCO1 and FC(F)F, binding energy 4.9 kcal/mol
C -2.114 -0.273 -0.578
N -0.695 -0.264 -0.279
C -0.034 -1.521 -0.632
C 1.421 -1.097 -0.827
C 1.283 0.410 -1.108
O -0.113 0.647 -1.250
H -2.299 -0.537 -1.624
H -2.530 0.710 -0.374
H -2.588 -1.003 0.075
H -0.453 -1.922 -1.561
H -0.176 -2.239 0.172
H 2.013 -1.268 0.068
H 1.880 -1.632 -1.653
H 1.682 1.000 -0.282
H 1.746 0.727 -2.038
F -0.048 2.941 2.296
C 0.163 1.625 2.323
F 1.484 1.420 2.343
F -0.342 1.149 3.463
H -0.282 1.128 1.465

22
C=C(O)[C@@H]1CO1 and CC(C)=O, binding energy 7.8 kcal/mol
C 1.887 -3.014 -0.467
C 1.266 -1.843 -0.630
O 1.862 -0.684 -0.276
C -0.080 -1.782 -1.247
C -0.526 -0.642 -2.050
O -0.997 -0.816 -0.708
H 1.400 -3.927 -0.768
H 2.881 -3.060 -0.050
H 1.248 0.072 -0.276
H -0.522 -2.750 -1.444
H -1.272 -0.803 -2.817
H 0.135 0.203 -2.190
C -0.415 0.828 1.931
C -0.314 1.837 0.823
C -1.238 3.020 0.895
O 0.467 1.708 -0.101
H 0.445 0.166 1.928
H -0.515 1.325 2.895
H -1.315 0.235 1.762
H -2.262 2.684 1.059
H -1.174 3.604 -0.017
H -0.963 3.640 1.749